Distorted molecules: computed positions (bohr) and forces (hartree/bohr, ±0.00018); atoms in the order of the SMILES, hydrogens last

NC(=O)/C=C/C=N\F

Energy above the relaxed shape: 0.0747 hartree

atom x y z Fx Fy Fz
N1 0.170 -5.117 0.863 -0.0305 0.0126 0.0103
C2 1.117 -3.059 -0.332 -0.0278 0.0716 0.0267
O3 2.837 -2.754 -1.812 0.0007 -0.0318 0.0020
C4 -0.233 -0.639 0.614 -0.0358 -0.0220 -0.0148
C5 0.232 1.530 -0.579 -0.1050 0.0276 0.1251
C6 -0.776 3.983 0.341 -0.1108 -0.0262 0.0571
N7 -0.616 6.295 -0.167 0.0315 0.0008 -0.0171
F8 1.411 6.347 -1.885 0.0200 0.0236 -0.0225
H9 -1.679 -5.097 1.763 0.0561 -0.0023 -0.0296
H10 0.938 -6.616 0.101 -0.0012 -0.0379 -0.0009
H11 -2.047 -0.844 1.673 0.0226 0.0033 0.0032
H12 1.581 1.621 -1.682 0.1317 0.0080 -0.1131
H13 -2.660 4.168 1.705 0.0484 -0.0272 -0.0262

Bond to hydrogen, length, relaxed length, force on H away from its neighbour:
N1–H9 2.057 1.890 -0.0634
N1–H10 1.849 1.896 0.0306
C4–H11 2.110 2.048 -0.0181
C5–H12 1.745 2.040 0.1737
C6–H13 2.333 2.048 -0.0566

OC/C=C\C=C/c1ccncc1

Energy above the relaxed shape: 0.0117 hartree

atom x y z Fx Fy Fz
O1 -8.747 -0.607 2.371 0.0121 0.0161 0.0110
C2 -6.337 0.474 3.036 -0.0173 0.0315 -0.0021
C3 -4.821 1.134 0.722 -0.0479 0.0126 0.0116
C4 -2.521 0.410 0.194 0.0504 -0.0237 -0.0008
C5 -0.941 -1.301 1.815 -0.0335 0.0215 -0.0152
C6 1.469 -1.798 1.410 0.0304 0.0183 -0.0196
C7 3.219 -0.584 -0.485 -0.0016 -0.0491 0.0060
C8 5.020 -2.177 -1.684 -0.0021 0.0385 -0.0027
C9 6.635 -0.992 -3.434 -0.0006 -0.0120 0.0001
N10 6.608 1.448 -4.107 -0.0204 -0.0014 0.0165
C11 4.810 2.851 -2.909 0.0312 0.0015 -0.0226
C12 3.180 1.938 -1.144 -0.0242 0.0067 0.0208
H13 -8.345 -2.014 1.350 -0.0006 -0.0141 -0.0098
H14 -5.356 -0.665 4.360 0.0108 -0.0167 0.0097
H15 -6.767 2.257 4.102 0.0000 -0.0144 -0.0117
H16 -5.915 2.326 -0.564 0.0075 -0.0037 -0.0002
H17 -1.630 0.987 -1.583 -0.0050 -0.0011 0.0074
H18 -1.840 -2.280 3.357 -0.0040 -0.0013 0.0008
H19 2.326 -3.181 2.579 0.0094 -0.0115 0.0086
H20 5.246 -4.162 -1.284 -0.0032 -0.0007 0.0018
H21 8.023 -2.165 -4.371 0.0026 0.0017 -0.0015
H22 4.821 4.822 -3.412 -0.0022 0.0037 -0.0005
H23 1.830 3.170 -0.165 0.0081 -0.0026 -0.0074

Bond to hydrogen, length, relaxed length, force on H away from its neighbour:
O1–H13 1.784 1.813 0.0166
C2–H14 2.003 2.062 0.0212
C2–H15 2.121 2.058 -0.0180
C3–H16 2.067 2.047 -0.0060
C4–H17 2.070 2.045 -0.0088
C5–H18 2.036 2.046 0.0030
C6–H19 2.003 2.047 0.0170
C8–H20 2.037 2.043 0.0007
C9–H21 2.045 2.045 0.0015
C11–H22 2.034 2.045 0.0037
C12–H23 2.073 2.041 -0.0103

C[S@@](=O)C[C@@H](N=O)c1ccc(Cl)cc1

Energy above the relaxed shape: 0.0359 hartree

atom x y z Fx Fy Fz
C1 0.093 6.153 -2.959 -0.0166 0.0412 -0.0136
S2 0.577 3.909 -0.514 0.0265 -0.0347 -0.0321
O3 0.113 4.961 1.984 -0.0151 0.0168 0.0173
C4 -2.088 1.891 -1.396 -0.0016 0.0750 -0.0609
C5 -2.496 0.170 0.560 -0.0011 -0.0457 0.0684
N6 -4.767 -1.429 0.332 0.0155 -0.0106 0.0462
O7 -5.823 -1.128 -1.579 -0.0397 0.0023 -0.0582
C8 -0.397 -1.646 1.082 0.0392 -0.0326 0.0160
C9 0.098 -3.667 -0.624 -0.0315 0.0486 0.0020
C10 2.051 -5.285 -0.418 0.0380 0.0122 0.0582
C11 3.662 -4.956 1.744 -0.0123 -0.0069 -0.0121
Cl12 6.227 -7.073 2.054 -0.0120 0.0135 0.0011
C13 3.191 -3.079 3.578 0.0142 -0.0316 -0.0263
C14 1.182 -1.486 3.266 -0.0295 0.0087 -0.0397
H15 -1.786 7.141 -2.583 0.0193 -0.0157 -0.0100
H16 0.219 5.359 -4.973 -0.0021 0.0076 0.0345
H17 1.514 7.713 -2.699 -0.0084 -0.0196 -0.0043
H18 -1.730 1.112 -3.253 0.0102 -0.0086 -0.0023
H19 -3.688 3.200 -1.829 0.0052 -0.0098 0.0134
H20 -2.809 1.125 2.342 -0.0026 0.0074 0.0062
H21 -1.119 -3.644 -2.233 -0.0049 -0.0099 -0.0123
H22 2.483 -6.680 -1.731 0.0041 -0.0218 -0.0206
H23 4.490 -2.897 5.090 0.0072 0.0020 0.0136
H24 0.880 0.057 4.497 -0.0021 0.0121 0.0154

Bond to hydrogen, length, relaxed length, force on H away from its neighbour:
C1–H15 2.156 2.058 -0.0258
C1–H16 2.169 2.058 -0.0349
C1–H17 2.126 2.054 -0.0205
C4–H18 2.045 2.061 0.0071
C4–H19 2.112 2.060 -0.0128
C5–H20 2.046 2.063 0.0093
C9–H21 2.018 2.045 0.0127
C10–H22 1.964 2.040 0.0302
C13–H23 2.002 2.041 0.0151
C14–H24 1.997 2.044 0.0192

C#CC[C@@H](O)[C@H](O)F

Energy above the relaxed shape: 0.1184 hartree

atom x y z Fx Fy Fz
C1 -4.673 2.986 -0.755 -0.3706 0.0486 -0.0675
C2 -2.712 2.729 -0.349 0.4626 -0.0631 0.0742
C3 0.254 2.278 -0.112 -0.0085 0.0094 0.0251
C4 1.123 -0.438 -0.971 -0.1147 0.0274 0.0184
O5 3.608 -0.405 -0.755 0.0847 -0.0667 -0.0240
C6 -0.201 -2.540 0.703 0.1559 0.0575 0.0325
O7 0.996 -2.318 3.230 -0.1463 -0.0322 -0.0170
F8 0.579 -4.678 -0.318 0.0053 -0.0463 -0.0157
H9 -6.589 3.260 -0.920 -0.0261 0.0036 -0.0062
H10 1.412 3.636 -1.413 -0.0269 -0.0195 0.0297
H11 0.924 2.411 2.062 -0.0178 0.0059 -0.0529
H12 0.179 -0.589 -2.807 0.0169 -0.0092 -0.0113
H13 4.384 -2.123 -1.392 -0.0270 0.0562 0.0199
H14 -2.060 -2.490 0.790 -0.0872 0.0059 0.0138
H15 2.625 -1.976 3.150 0.0997 0.0225 -0.0193

Bond to hydrogen, length, relaxed length, force on H away from its neighbour:
C1–H9 1.943 2.007 0.0268
C3–H10 2.209 2.059 -0.0436
C3–H11 2.279 2.061 -0.0554
C4–H12 2.070 2.063 0.0030
O5–H13 1.990 1.816 -0.0654
C6–H14 1.862 2.052 0.0879
O7–H15 1.666 1.824 0.1030